Conformers of CO/C=C/CC=O, calculated (gas phase, atoms numbered as in the SMILES, hydrogens last, from a machine-learned potential, ±0.004 eV)

| conformer | shape | ΔE (eV) |
| --- | --- | --- |
| 1 | C1-O2-C3-C4 1°; C3-C4-C5-C6 110°; C4-C5-C6-O7 117° | 0.000 |
| 2 | C1-O2-C3-C4 1°; C3-C4-C5-C6 127°; C4-C5-C6-O7 4° | 0.006 |
| 3 | C1-O2-C3-C4 0°; C3-C4-C5-C6 29°; C4-C5-C6-O7 -122° | 0.061 |
| 4 | C1-O2-C3-C4 -165°; C3-C4-C5-C6 111°; C4-C5-C6-O7 118° | 0.100 |
| 5 | C1-O2-C3-C4 -170°; C3-C4-C5-C6 -111°; C4-C5-C6-O7 128° | 0.117 |